# Bonds broken and formed (calculated, isolated molecules, 298.15 K, bond dissociation enthalpies in kcal/mol, ±0.5 kcal/mol)

CSC=C=CCc1ccccc1 + ClCl -> CSC=C=CC(Cl)c1ccccc1 + Cl; broken C-H in CSC=C=CCc1ccccc1 79.1, Cl-Cl in ClCl 57.8; formed C-Cl in CSC=C=CC(Cl)c1ccccc1 62.8, H-Cl in Cl 103.0; ΔH 136.9 - 165.8 = -28.9 kcal/mol

CSC=C=CO + F -> OC=C=CF + CS; broken C-S in CSC=C=CO 62.9, F-H in F 136.3; formed C-F in OC=C=CF 97.5, S-H in CS 86.1; ΔH 199.2 - 183.6 = 15.6 kcal/mol